Tautomeric equilibria (calculated, isolated molecules, 298.15 K, ±0.018 eV)

tautomer A	tautomer B	ΔH (A to B) (eV)	ΔG (A to B) (eV)	B at equilibrium (%)
CCC(C)(C)CC(C)=O	C=C(O)CC(C)(C)CC	0.520	0.547	<1
CCC(C)(C)CC(C)=O	CCC(C)(C)C=C(C)O	0.509	0.522	<1
CCC(C)(C)NC(C)=O	C=C(O)NC(C)(C)CC	1.139	1.169	<1
CCC(C)(C)NC(C)=O	CCC(C)(C)N=C(C)O	0.675	0.708	<1
C#CC(C)(C)CC(C)=O	C#CC(C)(C)C=C(C)O	0.383	0.398	<1
C#CC(C)(C)CC(C)=O	C#CC(C)(C)CC(=C)O	0.440	0.467	<1